Computed conformers (gas phase, atoms numbered as in the SMILES, hydrogens last, ±0.1 kcal/mol)

**C[C@@]1(S)CC[C@H](F)[C@@H](F)N1**

| conformer | shape | ΔE (kcal/mol) |
| --- | --- | --- |
| 1 | C1-C2-S3-H14 -50°; C1 on C2 equatorial; S3 on C2 axial; F7 on C6 equatorial; F9 on C8 equatorial | 0.00 |
| 2 | C1-C2-S3-H14 46° | 0.98 |
| 3 | C1-C2-S3-H14 -172° | 1.11 |
| 4 | C1-C2-S3-H14 -65°; C1 on C2 equatorial; S3 on C2 axial; F7 on C6 equatorial; F9 on C8 equatorial | 2.32 |
| 5 | C1-C2-S3-H14 -71° | 2.36 |

**C[C@@]1(S)CC[C@H](F)[C@H](F)N1**

| conformer | shape | ΔE (kcal/mol) |
| --- | --- | --- |
| 1 | C1-C2-S3-H14 -168°; C1 on C2 equatorial; S3 on C2 axial; F7 on C6 equatorial; F9 on C8 axial | 0.00 |
| 2 | C1-C2-S3-H14 41°; C1 on C2 equatorial; S3 on C2 axial; F7 on C6 equatorial; F9 on C8 axial | 0.90 |
| 3 | C1-C2-S3-H14 -69°; C1 on C2 equatorial; S3 on C2 axial; F7 on C6 equatorial; F9 on C8 axial | 2.53 |
| 4 | C1-C2-S3-H14 -179° | 4.30 |
| 5 | C1-C2-S3-H14 -41° | 6.66 |

**C(=C\[C@@H]1CCc2cccnc2C1)/C1CCCCC1**

| conformer | shape | ΔE (kcal/mol) |
| --- | --- | --- |
| 1 | C1-C2-C3-C4 -125°; C2-C1-C13-C14 113°; C1 on C13 equatorial | 0.00 |
| 2 | C1-C2-C3-C4 -123°; C2-C1-C13-C14 -4°; C1 on C13 equatorial | 0.35 |
| 3 | C1-C2-C3-C4 5°; C2-C1-C13-C14 120°; C1 on C13 equatorial | 0.42 |
| 4 | C1-C2-C3-C4 -113°; C2-C1-C13-C14 -122°; C1 on C13 equatorial | 0.79 |
| 5 | C1-C2-C3-C4 124°; C2-C1-C13-C14 -3°; C1 on C13 equatorial | 0.80 |

**C=CC/C=C\c1ccc(OC)cc1**

| conformer | shape | ΔE (kcal/mol) |
| --- | --- | --- |
| 1 | C1-C2-C3-C4 9°; C2-C3-C4-C5 -104°; C4-C5-C6-C7 -144°; C8-C9-O10-C11 179° | 0.00 |
| 2 | C1-C2-C3-C4 -9°; C2-C3-C4-C5 104°; C4-C5-C6-C7 145°; C8-C9-O10-C11 0° | 0.06 |
| 3 | C1-C2-C3-C4 -129°; C2-C3-C4-C5 108°; C4-C5-C6-C7 141°; C8-C9-O10-C11 -179° | 0.77 |
| 4 | C1-C2-C3-C4 121°; C2-C3-C4-C5 132°; C4-C5-C6-C7 43°; C8-C9-O10-C11 2° | 1.02 |

**O=[N+]([O-])[C@@H]1CCC[C@@H]2CCC[C@@H]21**

| conformer | shape | ΔE (kcal/mol) |
| --- | --- | --- |
| 1 | O1-N2-C4-C5 20°; N2 on C4 equatorial; C9 on C8 equatorial; C11 on C12 axial | 0.00 |
| 2 | O1-N2-C4-C5 33°; N2 on C4 axial; C9 on C8 axial; C11 on C12 equatorial | 3.67 |
| 3 | O1-N2-C4-C5 -162° | 5.46 |
| 4 | O1-N2-C4-C5 21° | 6.89 |

**O=[N+]([O-])[C@@H]1CCC[C@@H]2CCC[C@H]21**

| conformer | shape | ΔE (kcal/mol) |
| --- | --- | --- |
| 1 | O1-N2-C4-C5 63°; N2 on C4 equatorial; C9 on C8 equatorial; C11 on C12 equatorial | 0.00 |
| 2 | O1-N2-C4-C5 49° | 5.84 |